Computed isomers of C4H7BrClNO (isolated molecules, 298.15 K, ±1.5 kJ/mol)

| isomer | enthalpy above the lowest of these (kJ/mol) |
| --- | --- |
| Cl[C@@H]1CN(Br)CCO1 | 0.0 |
| ClN1CCO[C@@H](Br)C1 | 22.8 |